Isomers, calculated (isolated molecules, 298.15 K, ±1 kJ/mol)

C7H15NS:

isomer	relative enthalpy (kJ/mol)
CS[C@H]1CCCC[C@H]1N	3.2
CS[C@H]1CCCC[C@@H]1N	0.0

C12H15NO:

isomer	relative enthalpy (kJ/mol)
CC(=O)C[C@H]1CC[C@@H]1c1ccncc1	1.1
CC(=O)C[C@H]1CC[C@H]1c1ccncc1	0.0

C9H17N3O:

isomer	relative enthalpy (kJ/mol)
O/N=C/[C@H]1CCN[C@@H]2CCCN[C@@H]12	3.2
O/N=C\[C@H]1CCN[C@H]2CCCN[C@H]12	0.0
O/N=C\[C@H]1CCN[C@H]2CCCN[C@@H]12	1.5
O/N=C/[C@H]1CCN[C@@H]2CCCN[C@H]12	29.7